Conformers (computed, isolated molecules, atoms numbered as in the SMILES, hydrogens last, ±0.1 kcal/mol):

CC(C)(C)NCc1ccc2ccnc(S(N)(=O)=O)c2c1:

conformer,shape,energy above the lowest (kcal/mol)
1,C1-C2-N5-C6 51°; C2-N5-C6-C7 174°; N5-C6-C7-C8 -56°; N13-C14-S15-N16 0°; C14-S15-N16-H37 -63°,0.00
2,C1-C2-N5-C6 177°; C2-N5-C6-C7 -91°; N5-C6-C7-C8 -42°; N13-C14-S15-N16 1°; C14-S15-N16-H37 63°,0.40
3,C1-C2-N5-C6 -72°; C2-N5-C6-C7 169°; N5-C6-C7-C8 167°; N13-C14-S15-N16 -3°; C14-S15-N16-H37 -64°,0.93

C=C/C=C(/CF)C(=O)Br:

conformer,shape,energy above the lowest (kcal/mol)
1,C1-C2-C3-C4 179°; C3-C4-C5-F6 3°; C3-C4-C7-O8 -6°,0.00
2,C1-C2-C3-C4 180°; C3-C4-C5-F6 -118°; C3-C4-C7-O8 32°,0.56
3,C1-C2-C3-C4 179°; C3-C4-C5-F6 7°; C3-C4-C7-O8 150°,2.44
4,C1-C2-C3-C4 -42°; C3-C4-C5-F6 124°; C3-C4-C7-O8 -59°,4.96
5,C1-C2-C3-C4 -43°; C3-C4-C5-F6 -80°; C3-C4-C7-O8 -52°,6.79

C=C/C=C(\CF)C(=O)Br:

conformer,shape,energy above the lowest (kcal/mol)
1,C1-C2-C3-C4 -180°; C3-C4-C5-F6 0°; C3-C4-C7-O8 -180°,0.00
2,C1-C2-C3-C4 179°; C3-C4-C5-F6 95°; C3-C4-C7-O8 3°,0.97
3,C1-C2-C3-C4 38°; C3-C4-C5-F6 -89°; C3-C4-C7-O8 -178°,1.70
4,C1-C2-C3-C4 38°; C3-C4-C5-F6 -90°; C3-C4-C7-O8 -7°,3.06
5,C1-C2-C3-C4 -46°; C3-C4-C5-F6 -120°; C3-C4-C7-O8 -163°,3.55

N#Cc1ccc(CN(C=O)CS)cc1:

conformer,shape,energy above the lowest (kcal/mol)
1,C5-C6-C7-N8 -42°; C6-C7-N8-C9 131°; C7-N8-C9-O10 166°; C7-N8-C11-S12 -77°; N8-C11-S12-H22 -71°,0.00
2,C5-C6-C7-N8 -110°; C6-C7-N8-C9 -104°; C7-N8-C9-O10 1°; C7-N8-C11-S12 67°; N8-C11-S12-H22 67°,0.32
3,C5-C6-C7-N8 64°; C6-C7-N8-C9 -96°; C7-N8-C9-O10 -1°; C7-N8-C11-S12 -88°; N8-C11-S12-H22 68°,1.43
4,C5-C6-C7-N8 49°; C6-C7-N8-C9 -131°; C7-N8-C9-O10 -172°; C7-N8-C11-S12 63°; N8-C11-S12-H22 -87°,1.45
5,C5-C6-C7-N8 42°; C6-C7-N8-C9 -115°; C7-N8-C9-O10 -180°; C7-N8-C11-S12 -108°; N8-C11-S12-H22 -72°,1.48

CC(C)(C)[C@H]1N[C@H]1CCO:

conformer,shape,energy above the lowest (kcal/mol)
1,C1-C2-C5-N6 102°; N6-C7-C8-C9 -52°; C7-C8-C9-O10 71°; C8-C9-O10-H27 -45°; hydrogen bond O10-H···N6 2.01 Å,0.00
2,C1-C2-C5-N6 -165°; N6-C7-C8-C9 -89°; C7-C8-C9-O10 -65°; C8-C9-O10-H27 177°,1.74
3,C1-C2-C5-N6 -168°; N6-C7-C8-C9 154°; C7-C8-C9-O10 59°; C8-C9-O10-H27 -180°,2.22
4,C1-C2-C5-N6 -42°; N6-C7-C8-C9 -90°; C7-C8-C9-O10 -179°; C8-C9-O10-H27 -65°,2.35
5,C1-C2-C5-N6 73°; N6-C7-C8-C9 156°; C7-C8-C9-O10 60°; C8-C9-O10-H27 66°,2.56

CC(C)(C)[C@H]1N[C@@H]1CCO:

conformer,shape,energy above the lowest (kcal/mol)
1,C1-C2-C5-N6 -165°; N6-C7-C8-C9 -29°; C7-C8-C9-O10 67°; C8-C9-O10-H27 -55°; hydrogen bond O10-H···N6 1.98 Å,0.00
2,C1-C2-C5-N6 -45°; N6-C7-C8-C9 63°; C7-C8-C9-O10 -70°; C8-C9-O10-H27 37°; hydrogen bond O10-H···N6 2.02 Å,0.46
3,C1-C2-C5-N6 75°; N6-C7-C8-C9 78°; C7-C8-C9-O10 -61°; C8-C9-O10-H27 62°,0.94
4,C1-C2-C5-N6 -43°; N6-C7-C8-C9 -154°; C7-C8-C9-O10 -61°; C8-C9-O10-H27 179°,2.33
5,C1-C2-C5-N6 76°; N6-C7-C8-C9 71°; C7-C8-C9-O10 -71°; C8-C9-O10-H27 171°,2.33